Calculated proton affinities (gas phase, 298.15 K, ±0.7 kcal/mol):

**N#Cc1ccc(-c2ccc(Br)cc2)cc1**

ion formed: atom | proton affinity (kcal/mol)
[NH+]#Cc1ccc(-c2ccc(Br)cc2)cc1: N | 196.4

**O=C(c1cnccc1C#CC1CCCC1)c1cnoc1C(=O)O**

O=C(c1c[nH+]ccc1C#CC1CCCC1)c1cnoc1C(=O)O: N | 224.7
O=C(O)c1oncc1C(=[OH+])c1cnccc1C#CC1CCCC1: O | 208.0
O=C(c1cnccc1C#CC1CCCC1)c1c[nH+]oc1C(=O)O: N | 196.2